## Calculated electron affinities of radicals (isolated molecules, 298.15 K, machine-learned potential, ±2 kJ/mol)

{"radical": "C=COCC(=C)CC[O]", "anion": "C=COCC(=C)CC[O-]", "electron_affinity_kj_per_mol": 217.5}